Calculated heats of reaction (gas phase, 298.15 K, ±0.7 kcal/mol):

{"reaction": "CN(C)c1cc2ccc(C(N)Cl)cc2o1 + hydrogen chloride, Cl ⇌ CN(C)c1cc2ccc(CN)cc2o1 + chlorine, ClCl", "heat_of_reaction_kcal_per_mol": 34.5, "gibbs_energy_of_reaction_kcal_per_mol": 33.2, "log10_k": -24.4}
{"reaction": "COC(Cl)CF + hydrogen chloride, Cl ⇌ COCCF + chlorine, ClCl", "heat_of_reaction_kcal_per_mol": 33.7, "gibbs_energy_of_reaction_kcal_per_mol": 33.1, "log10_k": -24.2}
{"reaction": "NC(B(O)O)C(=O)O + NCCCl ⇌ NC(B(O)O)C(=O)NCCCl + water, O", "heat_of_reaction_kcal_per_mol": -8.8, "gibbs_energy_of_reaction_kcal_per_mol": -7.2, "log10_k": 5.3}
{"reaction": "OC1CCC(Cl)C(C(F)(F)F)C1 + hydrogen chloride, Cl ⇌ OC1CCCC(C(F)(F)F)C1 + chlorine, ClCl", "heat_of_reaction_kcal_per_mol": 27.7, "gibbs_energy_of_reaction_kcal_per_mol": 26.9, "log10_k": -19.7}
{"reaction": "acetylene, C#C + C#Cc1nc(C)cc(C2CC2)n1 ⇌ C#Cc1cc(C2CC2)nc(C#C)n1 + methane, C", "heat_of_reaction_kcal_per_mol": -3.1, "gibbs_energy_of_reaction_kcal_per_mol": -2.6, "log10_k": 1.9}
{"reaction": "CN(C)C=CCN(C)C + water, O ⇌ CN(C)CC(O)CN(C)C", "heat_of_reaction_kcal_per_mol": -7.1, "gibbs_energy_of_reaction_kcal_per_mol": 4.7, "log10_k": -3.4}
{"reaction": "C=Cc1cc(Cl)c2nc(Cl)[nH]c2c1 + hydrogen chloride, Cl ⇌ C=Cc1ccc2nc(Cl)[nH]c2c1 + chlorine, ClCl", "heat_of_reaction_kcal_per_mol": 27.9, "gibbs_energy_of_reaction_kcal_per_mol": 27.4, "log10_k": -20.1}
{"reaction": "CC(=C=O)c1ccc(F)cc1 + ethylbenzene, CCc1ccccc1 ⇌ O=C=C(CCc1ccccc1)c1ccc(F)cc1 + methane, C", "heat_of_reaction_kcal_per_mol": -4.1, "gibbs_energy_of_reaction_kcal_per_mol": -0.6, "log10_k": 0.4}
{"reaction": "CC(O)C(=O)CCN ⇌ C=CC(=O)CCN + water, O", "heat_of_reaction_kcal_per_mol": 12.8, "gibbs_energy_of_reaction_kcal_per_mol": 1.6, "log10_k": -1.1}
{"reaction": "CC(C)(C)c1cc(S)ccc1Cl + hydrogen chloride, Cl ⇌ CC(C)(C)c1cccc(S)c1 + chlorine, ClCl", "heat_of_reaction_kcal_per_mol": 25.7, "gibbs_energy_of_reaction_kcal_per_mol": 25.0, "log10_k": -18.3}
{"reaction": "CCC(F)(F)F + cyanomethylcyclobutane, N#CCC1CCC1 ⇌ N#CC(CC(F)(F)F)C1CCC1 + methane, C", "heat_of_reaction_kcal_per_mol": -0.4, "gibbs_energy_of_reaction_kcal_per_mol": 2.2, "log10_k": -1.6}
{"reaction": "CSC1CC(Cl)CCC1C1CC1 + hydrogen chloride, Cl ⇌ CSC1CCCCC1C1CC1 + chlorine, ClCl", "heat_of_reaction_kcal_per_mol": 32.2, "gibbs_energy_of_reaction_kcal_per_mol": 31.7, "log10_k": -23.2}